## Proton affinities, calculated (isolated molecules, 298.15 K, from a machine-learned potential, ±2 kJ/mol)

### CC(=O)OOCF

| ion formed | atom | proton affinity (kJ/mol) |
| --- | --- | --- |
| CC(=[OH+])OOCF | O | 806 |

### CC#CCC(=O)SC

| ion formed | atom | proton affinity (kJ/mol) |
| --- | --- | --- |
| CC#CCC(=[OH+])SC | O | 864 |
| CC#CCC(=O)[SH+]C | S | 806 |

### FC(F)c1ccncc1

| ion formed | atom | proton affinity (kJ/mol) |
| --- | --- | --- |
| FC(F)c1cc[nH+]cc1 | N | 909 |

### N#CCC(=O)CO[N+](=O)[O-]

| ion formed | atom | proton affinity (kJ/mol) |
| --- | --- | --- |
| [NH+]#CCC(=O)CO[N+](=O)[O-] | N | 769 |
| N#CCC(=[OH+])CO[N+](=O)[O-] | O | 738 |

### Clc1ccc(CC=C=Cc2ccncc2)cc1

| ion formed | atom | proton affinity (kJ/mol) |
| --- | --- | --- |
| Clc1ccc(CC=C=Cc2cc[nH+]cc2)cc1 | N | 972 |

### NCc1cnc(NCC2CCCC3SCCCCC23)n1C(N)=O

| ion formed | atom | proton affinity (kJ/mol) |
| --- | --- | --- |
| NCc1c[nH+]c(NCC2CCCC3SCCCCC23)n1C(N)=O | N | 1019 |
| NCc1cnc([NH2+]CC2CCCC3SCCCCC23)n1C(N)=O | N | 966 |
| NC(=O)n1c(C[NH3+])cnc1NCC1CCCC2SCCCCC12 | N | 960 |
| NCc1cnc(NCC2CCCC3[SH+]CCCCC23)n1C(N)=O | S | 914 |

### C#CC(C)(C)CC=O

| ion formed | atom | proton affinity (kJ/mol) |
| --- | --- | --- |
| C#CC(C)(C)CC=[OH+] | O | 825 |